Conformers of CN[C@H]1CCC[C@@H]1[C@H](COC(F)(F)F)c1ncn[nH]1, calculated (isolated molecules, atoms numbered as in the SMILES, hydrogens last, machine-learned potential, ±0.1 kcal/mol)

conformer	shape	ΔE (kcal/mol)
1	C1-N2-C3-C4 58°; C6-C7-C8-C9 48°; C7-C8-C9-O10 58°; C8-C9-O10-C11 -168°; C9-O10-C11-F12 -57°	0.00
2	C1-N2-C3-C4 72°; C6-C7-C8-C9 -50°; C7-C8-C9-O10 -42°; C8-C9-O10-C11 -111°; C9-O10-C11-F12 -179°; hydrogen bond N19-H···N2 1.88 Å	0.78
3	C1-N2-C3-C4 66°; C6-C7-C8-C9 -80°; C7-C8-C9-O10 48°; C8-C9-O10-C11 102°; C9-O10-C11-F12 -175°; hydrogen bond N19-H···N2 1.89 Å	1.14
4	C1-N2-C3-C4 -51°; C6-C7-C8-C9 -51°; C7-C8-C9-O10 -66°; C8-C9-O10-C11 -177°; C9-O10-C11-F12 -61°; hydrogen bond N19-H···N2 1.89 Å	1.40
5	C1-N2-C3-C4 60°; C6-C7-C8-C9 60°; C7-C8-C9-O10 -72°; C8-C9-O10-C11 170°; C9-O10-C11-F12 176°; hydrogen bond N19-H···O10 2.25 Å	2.71